# Computed bond strengths (gas phase, 298.15 K, from a machine-learned potential, ±1.8 kJ/mol)

## CC(C)(C)CC1CCO1

bond: radicals formed; bond dissociation enthalpy (kJ/mol)
C-C: C[C](C)C + [CH2]C1CCO1; 360
C-C: [CH3] + C[C](C)CC1CCO1; 361
C-C: [CH2]C(C)(C)C + [CH]1CCO1; 367
C-H: CC(C)(C)C[C]1CCO1 + [H]; 392
C-H: CC(C)(C)CC1C[CH]O1 + [H]; 398
C-H: CC(C)(C)[CH]C1CCO1 + [H]; 416
C-H: [CH2]C(C)(C)CC1CCO1 + [H]; 426
C-H: CC(C)(C)CC1[CH]CO1 + [H]; 427

## CS(=O)(=O)CO[SiH3]

C-S: C[S](=O)=O + [CH2]O[SiH3]; 285
C-S: [CH3] + O=[S](=O)CO[SiH3]; 301
Si-H: CS(=O)(=O)CO[SiH2] + [H]; 389
C-H: CS(=O)(=O)[CH]O[SiH3] + [H]; 399
C-O: [CH2]S(C)(=O)=O + [O][SiH3]; 409
C-H: [CH2]S(=O)(=O)CO[SiH3] + [H]; 439
O-Si: CS(=O)(=O)C[O] + [SiH3]; 481

## CC(O)=CO

O-H: CC(O)=C[O] + [H]; 295
O-H: CC([O])=CO + [H]; 297
C-H: [CH2]C(O)=CO + [H]; 359
C-C: [CH3] + O[C]=CO; 440
C-O: [CH]=C(C)O + [OH]; 456
C-O: C[C]=CO + [OH]; 459
C-H: CC(O)=[C]O + [H]; 467